Electron affinities of radicals (calculated, gas phase, 298.15 K, ±0.5 kcal/mol)

radical	anion	electron affinity (kcal/mol)
[CH2]C(=O)C(=O)Cc1ccncc1	[CH2-]C(=O)C(=O)Cc1ccncc1	61.8
CC(=O)C(=O)[CH]c1ccncc1	CC(=O)C(=O)[CH-]c1ccncc1	66.5
[CH2]S(=O)(=O)c1cc(C(=O)O)[nH]n1	[CH2-]S(=O)(=O)c1cc(C(=O)O)[nH]n1	57.7
CS(=O)(=O)c1cc(C([O])=O)[nH]n1	CS(=O)(=O)c1cc(C(=O)[O-])[nH]n1	104.7
CS(=O)(=O)C1=N[N]C(C(=O)O)=C1	CS(=O)(=O)c1cc(C(=O)O)[n-]n1	102.8
[CH2]S(=O)(=O)C(O)CC(F)(F)F	[CH2-]S(=O)(=O)C(O)CC(F)(F)F	65.9
CS(=O)(=O)[C](O)CC(F)(F)F	CS(=O)(=O)[C-](O)CC(F)(F)F	44.9
[C]#Cc1nc(F)co1	[C-]#Cc1nc(F)co1	87.5
[CH2]C(=O)C(=C=O)Cc1ccncc1	[CH2-]C(=O)C(=C=O)Cc1ccncc1	54.8